Geometry (computed, gas phase, Å, at the energy minimum)

17
C4H8O4S
H 0.7879 2.4432 -0.8395
H -1.9434 0.1294 -0.0118
O 0.6601 -0.3940 -2.8855
O -0.0483 -1.8438 2.0286
C 1.2016 1.7911 -1.6026
H 1.3059 2.3196 -2.5477
C -1.0751 -0.4165 0.3399
H -1.9452 -1.9922 1.4752
S 0.0690 0.4713 -1.9078
C 0.0393 -0.3901 -0.3825
O -1.2255 1.0447 -2.1359
H -1.5906 -0.5316 2.4094
C -1.2238 -1.1838 1.6136
H 1.0234 -1.1095 3.3755
O 0.8623 -0.7994 2.4774
H 2.1574 1.3752 -1.2962
H 0.9448 -0.9135 -0.1101

Structure: CS(=O)(=O)/C=C/COO

42
C15H20FN3O2S
O 3.7505 1.1760 -0.6455
F -2.3928 -0.9255 -0.1654
C -3.2867 0.3203 -4.8514
H 1.9305 1.3907 5.1023
H -1.1040 -1.9441 3.0231
H -3.2428 -0.4562 -2.4913
H -3.8672 0.9564 -4.1822
H 1.1545 -1.1479 2.4065
H 3.9375 1.5728 0.2081
C -0.0454 0.5223 -3.2040
C 0.5146 0.3061 -1.9367
H 1.3326 -0.9995 -5.3040
H 2.3639 -0.2082 4.5231
N 0.3197 -0.5071 0.3687
H -3.4753 0.6067 -5.8801
S 0.9281 1.2359 -4.4924
C 0.4698 -0.1447 5.5369
C -1.6191 -0.4157 -1.1289
H -1.5321 -0.3416 3.6061
H 0.6450 -2.1447 4.7704
O -1.8964 0.5060 -4.6497
H 0.8992 -0.4013 6.5062
C 0.9078 -0.0895 -5.7199
H -0.1021 -0.2662 -6.0754
H -0.9094 -1.8109 5.5120
H -0.3244 0.5846 5.7222
N 2.3572 1.0522 -0.6233
C -0.7057 -1.0500 3.5051
C 0.9545 0.8215 3.2667
H 0.1646 1.5712 3.3638
C -0.2823 -0.1558 -0.8754
H 1.5312 0.2548 -6.5422
C 0.3606 -0.4232 2.6159
C 1.9452 0.5630 -1.7292
H 2.6411 0.3519 -2.5340
H 1.7184 1.2396 2.6093
H -3.5709 -0.7226 -4.7043
C 1.5284 0.4885 4.6397
N -0.2580 -0.0160 1.3545
C -1.4121 0.2589 -3.4111
C -0.1318 -1.3821 4.8788
C -2.1964 -0.2263 -2.3727

Structure: COc1cc(F)c(/N=N/C2CCCCC2)c(/C=N/O)c1SC

20
C6H8N2O2S2
C -1.1052 1.0446 0.9160
C -0.1918 -2.6995 1.9579
C -0.5406 1.9599 0.0707
H -0.7393 3.0190 0.1528
H 0.1704 -3.0439 0.9948
H 2.5181 2.1943 -3.7821
H -0.6281 -3.5153 2.5301
N 0.6305 0.1827 -1.0654
S 1.0557 2.6240 -2.0145
N 0.0638 -0.7100 -0.2461
H 1.4196 0.8098 -3.5449
H 2.8036 1.0352 -2.4571
O -1.8627 -0.9417 2.9296
H 0.5897 -2.2040 2.5258
C 2.0493 1.5417 -3.0500
C -0.7632 -0.2943 0.6907
C 0.3311 1.4718 -0.9229
S -1.5119 -1.5677 1.6880
H -1.7722 1.3105 1.7222
O -2.5168 -2.2172 0.9047

Structure: CSc1ccc(S(C)(=O)=O)nn1

36
C11H21N3Si
C -0.4281 0.7484 -1.0171
C 2.9659 0.8816 -2.7205
C -2.6217 -1.7507 0.2194
H 2.8711 1.3054 -0.0729
H 3.5522 0.1148 -2.1973
H 1.0968 -1.9967 2.3100
H -1.2645 0.2539 -1.5150
H -3.5816 -2.1056 0.5983
H -1.8942 -2.5547 0.3387
N 2.2912 -1.7088 -0.7249
Si -2.0793 -0.2205 1.1431
C 2.2955 1.9845 -0.7181
H -1.5615 0.2462 3.5276
H -0.5567 1.8198 -1.1626
H -0.0927 1.2050 1.1038
C 1.3398 -0.7829 -0.7138
H 2.8351 -2.9802 0.7648
H -2.8975 -0.8946 3.3829
H -3.4341 1.3995 -0.1615
C 0.6607 -0.7051 0.5104
H -2.7383 -1.5625 -0.8487
H 0.6610 -0.1702 -2.6749
N 2.2150 -2.2322 0.5172
H 2.6129 0.4618 -3.6618
H -4.3009 0.8703 1.2788
H -1.2440 -1.4452 3.1366
C -3.3198 1.1552 0.8957
H 3.6158 1.7271 -2.9422
C -1.9291 -0.6136 2.9654
C -0.4063 0.3481 0.4964
H 2.9337 2.8261 -0.9832
C 1.2511 -1.6670 1.2975
H -3.0105 2.0631 1.4161
H 1.4511 2.3686 -0.1490
N 1.8302 1.3506 -1.9410
C 0.8815 0.2606 -1.6982

Structure: CN(C)[C@@H]1C[C@@H]([Si](C)(C)C)c2c[nH]nc21

15
C5H4F3NO2
H 2.4079 0.2567 -1.0062
H 2.2746 -2.0100 0.3424
F -1.6646 2.4918 -0.8812
F -2.0689 0.8375 -2.1894
C -2.0043 1.2036 -0.9090
O 3.0022 -0.2475 -0.4401
N 0.3030 0.3119 -0.4631
H -2.1666 -0.6956 1.4761
C -1.0462 0.3636 -0.1435
H 2.5844 -0.7240 1.5089
F -3.2319 1.0921 -0.3898
C -1.2925 -0.4368 0.9113
C 0.7932 -0.5056 0.4045
C 2.2172 -0.9298 0.5016
O -0.1075 -1.0078 1.2774

Structure: OCc1nc(C(F)(F)F)co1